Bond strengths (calculated, gas phase, 298.15 K, ±0.4 kcal/mol)

O=C1CC(CF)CO1:

| bond | radicals formed | bond dissociation enthalpy (kcal/mol) |
| --- | --- | --- |
| C-F | [CH2]C1COC(=O)C1 + fluorine atom ([F]) | 113.2 |
| C-H | O=C1CC([CH]F)CO1 + hydrogen atom ([H]) | 99.9 |
| C-H | O=C1C[C](CF)CO1 + hydrogen atom ([H]) | 98.2 |
| C-H | O=C1CC(CF)[CH]O1 + hydrogen atom ([H]) | 97.9 |
| C-H | O=C1[CH]C(CF)CO1 + hydrogen atom ([H]) | 96.3 |
| C-C | O=C1C[CH]CO1 + [CH2]F | 90.2 |

O=C1CC(CO)CO1:

| bond | radicals formed | bond dissociation enthalpy (kcal/mol) |
| --- | --- | --- |
| O-H | [O]CC1COC(=O)C1 + hydrogen atom ([H]) | 105.7 |
| C-H | O=C1C[C](CO)CO1 + hydrogen atom ([H]) | 98.6 |
| C-H | O=C1CC(CO)[CH]O1 + hydrogen atom ([H]) | 97.2 |
| C-H | O=C1[CH]C(CO)CO1 + hydrogen atom ([H]) | 96.1 |
| C-O | [CH2]C1COC(=O)C1 + hydroxyl radical ([OH]) | 95.3 |
| C-H | O=C1CC([CH]O)CO1 + hydrogen atom ([H]) | 95.1 |
| C-C | O=C1C[CH]CO1 + [CH2]O | 85.8 |

O=C1CC(F)CO1:

| bond | radicals formed | bond dissociation enthalpy (kcal/mol) |
| --- | --- | --- |
| C-F | O=C1C[CH]CO1 + fluorine atom ([F]) | 112.1 |
| C-H | O=C1C[C](F)CO1 + hydrogen atom ([H]) | 101.2 |
| C-H | O=C1[CH]C(F)CO1 + hydrogen atom ([H]) | 98.3 |
| C-H | O=C1CC(F)[CH]O1 + hydrogen atom ([H]) | 96.9 |

O=C1CC(O)CO1:

| bond | radicals formed | bond dissociation enthalpy (kcal/mol) |
| --- | --- | --- |
| O-H | [O]C1COC(=O)C1 + hydrogen atom ([H]) | 106.7 |
| C-H | O=C1[CH]C(O)CO1 + hydrogen atom ([H]) | 97.4 |
| C-H | O=C1CC(O)[CH]O1 + hydrogen atom ([H]) | 97.0 |
| C-H | O=C1C[C](O)CO1 + hydrogen atom ([H]) | 95.8 |
| C-O | O=C1C[CH]CO1 + hydroxyl radical ([OH]) | 93.7 |